## Computed proton affinities (isolated molecules, 298.15 K, from a machine-learned potential, ±2 kJ/mol)

### COC(=O)N(O)c1ccc(OC2CCSCC2)nn1

ion formed	atom	proton affinity (kJ/mol)
COC(=O)N(O)c1ccc(OC2CCSCC2)n[nH+]1	N	981
COC(=O)N(O)c1ccc(OC2CCSCC2)[nH+]n1	N	942
COC(=O)N(O)c1ccc(OC2CC[SH+]CC2)nn1	S	878

### COC(=O)N1CC1C

ion formed	atom	proton affinity (kJ/mol)
COC(=[OH+])N1CC1C	O	863
C[OH+]C(=O)N1CC1C	O	768

### COC(=O)N1CC1C(C)CO

ion formed	atom	proton affinity (kJ/mol)
COC(=[OH+])N1CC1C(C)CO	O	916

### COC(=O)N1CCC1N

ion formed	atom	proton affinity (kJ/mol)
COC(=[OH+])N1CCC1N	O	918
COC(=O)N1CCC1[NH3+]	N	916